Reaction energies, calculated (isolated molecules, 298.15 K, machine-learned potential, ±0.03 eV)

reaction: reaction enthalpy (eV)
CC(CF)c1cccc(N)c1 + chlorine, ClCl → CC(CF)c1ccc(Cl)c(N)c1 + hydrogen chloride, Cl: -1.322
CC(CF)c1cccc(N)c1 + chlorine, ClCl → CC(CF)c1cc(N)cc(Cl)c1 + hydrogen chloride, Cl: -1.291
CC(CF)c1cccc(N)c1 + nitric acid, O[N+](=O)[O-] → CC(CF)c1cc(N)ccc1[N+](=O)[O-] + water, O: -1.262
CC(CF)c1cccc(N)c1 + chlorine, ClCl → Nc1cccc(C(CF)CCl)c1 + hydrogen chloride, Cl: -1.223
CC(CF)c1cccc(N)c1 + methane, C → CCF + CCc1cccc(N)c1: 0.159
CC(CF)c1cccc(N)c1 + nitric acid, O[N+](=O)[O-] → CC(CF)c1cccc(N)c1[N+](=O)[O-] + water, O: -1.223
CC(CF)c1cccc(N)c1 + chlorine, ClCl → CC(Cl)(CF)c1cccc(N)c1 + hydrogen chloride, Cl: -1.282
CC(CF)c1nnns1 + chlorine, ClCl → FCC(CCl)c1nnns1 + hydrogen chloride, Cl: -1.165
CC(CF)c1nnns1 + chlorine, ClCl → CC(c1nnns1)C(F)Cl + hydrogen chloride, Cl: -1.298
CC(CF)c1nnns1 + methane, C → ethane, CC + FCCc1nnns1: 0.186
CC(CF)c1nnns1 + methane, C → CCF + CCc1nnns1: 0.141